A relaxed molecule, calculated positions (Å). Atoms in the order of the SMILES, hydrogens last

**C=C(/C=C\C(F)(F)F)c1ccccc1**

Bonds of each atom but hydrogen, with their lengths:
C1: C2 1.340, H15 1.080, H16 1.080
C2: C1 1.340, C3 1.477, C9 1.479
C3: C2 1.477, C4 1.334, H17 1.085
C4: C3 1.334, C5 1.498, H18 1.080
C5: C4 1.498, F6 1.333, F7 1.342, F8 1.341
F6: C5 1.333
F7: C5 1.342
F8: C5 1.341
C9: C2 1.479, C10 1.397, C14 1.398
C10: C9 1.397, C11 1.390, H19 1.082
C11: C10 1.390, C12 1.390, H20 1.081
C12: C11 1.390, C13 1.392, H21 1.079
C13: C12 1.392, C14 1.389, H22 1.080
C14: C9 1.398, C13 1.389, H23 1.081

23
C=C(/C=C\C(F)(F)F)c1ccccc1
C 1.698 -1.238 0.366
C 0.556 -0.753 -0.139
C 0.278 -0.819 -1.588
C 1.027 -0.353 -2.589
C 2.300 0.423 -2.445
F 2.290 1.277 -1.421
F 3.370 -0.372 -2.287
F 2.517 1.143 -3.555
C -0.510 -0.175 0.708
C -1.318 0.851 0.212
C -2.306 1.424 1.005
C -2.508 0.972 2.304
C -1.717 -0.058 2.804
C -0.731 -0.631 2.011
H 1.905 -1.187 1.425
H 2.445 -1.685 -0.273
H -0.657 -1.297 -1.861
H 0.725 -0.502 -3.615
H -1.157 1.216 -0.794
H -2.916 2.223 0.608
H -3.277 1.414 2.919
H -1.878 -0.425 3.807
H -0.137 -1.448 2.397